Geometry (computed, gas phase, Å, at the energy minimum):

C[C@@H](CS)N=O, C3H7NOS:

Rotational constants (GHz): 4.283, 1.911, 1.405

13
C3H7NOS
C -1.097 -0.627 -0.975
C -0.354 -0.048 0.222
C 1.129 -0.363 0.166
S 2.070 0.273 1.579
N -0.502 1.432 0.117
O -1.364 1.881 0.831
H -2.160 -0.406 -0.908
H -0.967 -1.707 -1.004
H -0.711 -0.206 -1.903
H -0.797 -0.369 1.165
H 1.559 0.015 -0.760
H 1.272 -1.442 0.186
H 1.922 1.569 1.283

C[C@@H](C[SiH3])N=O, C3H9NOSi:

Rotational constants (GHz): 5.688, 1.437, 1.247

15
C3H9NOSi
C -0.000 1.084 1.249
C -0.446 -0.265 0.712
C 0.431 -0.787 -0.422
Si 0.323 0.212 -2.007
N -0.298 -1.238 1.834
O -1.323 -1.803 2.125
H -0.614 1.384 2.097
H -0.088 1.849 0.480
H 1.039 1.037 1.572
H -1.499 -0.256 0.424
H 1.471 -0.830 -0.089
H 0.136 -1.812 -0.663
H 0.912 1.554 -1.838
H 1.050 -0.493 -3.078
H -1.094 0.366 -2.396

C[C@@H](F)N=O, C2H4FNO:

Rotational constants (GHz): 8.468, 4.650, 3.406

9
C2H4FNO
C -0.427 -0.924 0.095
C -0.161 0.546 -0.107
F -0.304 1.228 1.062
N 1.214 0.688 -0.666
O 1.963 1.312 0.036
H -1.445 -1.065 0.444
H 0.265 -1.320 0.836
H -0.290 -1.458 -0.842
H -0.815 0.993 -0.858

C[C@@H](N=O)C(C)(C)C, C6H13NO:

Rotational constants (GHz): 2.737, 1.614, 1.352

21
C6H13NO
C 1.866 0.505 0.813
C 0.747 -0.501 0.577
N 0.216 -0.821 1.932
O 0.570 -1.900 2.344
C -0.415 -0.010 -0.308
C -1.500 -1.089 -0.317
C 0.097 0.182 -1.734
C -1.008 1.300 0.205
H 1.504 1.372 1.361
H 2.663 0.042 1.393
H 2.284 0.839 -0.134
H 1.152 -1.428 0.162
H -1.935 -1.223 0.673
H -2.300 -0.809 -1.002
H -1.093 -2.048 -0.642
H 0.834 0.982 -1.796
H 0.551 -0.734 -2.116
H -0.733 0.445 -2.389
H -1.868 1.575 -0.407
H -0.289 2.116 0.147
H -1.340 1.207 1.238

C[C@@H](N=O)C(N)=O, C3H6N2O2:

Rotational constants (GHz): 4.354, 1.987, 1.633

13
C3H6N2O2
C 0.215 -0.183 1.511
C 0.416 0.458 0.141
N 1.439 -0.352 -0.568
O 2.552 0.106 -0.486
C -0.900 0.454 -0.624
N -1.037 -0.517 -1.555
O -1.762 1.267 -0.359
H 1.134 -0.119 2.090
H -0.066 -1.230 1.406
H -0.579 0.345 2.033
H 0.770 1.483 0.236
H -1.899 -0.565 -2.068
H -0.284 -1.148 -1.757

C[C@@H](N=O)C1CCC1, C6H11NO:

Rotational constants (GHz): 3.421, 1.466, 1.103

19
C6H11NO
C -1.332 -0.877 -1.673
C -0.051 -0.907 -0.859
N 1.084 -1.048 -1.808
O 1.827 -1.965 -1.544
C 0.181 0.388 -0.106
C 1.346 0.464 0.906
C 0.424 1.291 1.828
C -0.786 0.728 1.051
H -1.289 -0.080 -2.414
H -1.494 -1.821 -2.189
H -2.181 -0.694 -1.016
H -0.023 -1.755 -0.170
H 0.234 1.218 -0.814
H 1.549 -0.521 1.328
H 2.281 0.909 0.575
H 0.472 1.103 2.897
H 0.543 2.359 1.649
H -1.163 -0.184 1.517
H -1.620 1.393 0.841